Spring of single atoms of Al, Cl and H, Al8H8Cl8, calculated:

Start (Å):
H (2.11, 1.56, 0.37); Al (0.72, 2.55, 0.69); Cl (-1.01, 2.45, 1.03); H (-2.25, 1.37, 1.43); Al (-2.64, -0.29, 1.78); Cl (-1.96, -1.68, 2.12); H (-0.61, -2.60, 2.47); Al (1.10, -2.27, 2.83); Cl (2.30, -1.17, 3.06); H (2.51, 0.46, 3.51); Al (1.90, 1.83, 3.82); Cl (0.31, 2.62, 4.16); H (-1.39, 2.20, 4.48); Al (-2.56, 0.97, 4.91); Cl (-2.52, -0.69, 5.24); H (-1.53, -1.93, 5.55); Al (-0.08, -2.64, 6.02); Cl (1.56, -2.23, 6.23); H (2.54, -0.82, 6.79); Al (2.55, 0.88, 7.03); Cl (1.52, 2.19, 7.42); H (-0.26, 2.49, 7.84); Al (-1.69, 2.02, 8.12); Cl (-2.60, 0.50, 8.46)

Relaxed: Al8H8Cl8
Energy released: 1013 kcal/mol, ±2%

Relaxed positions (Å):
H (4.11, 0.82, 0.77); Al (2.60, 1.02, 1.14); Cl (1.23, 1.36, -0.43); H (-3.01, 2.42, 2.93); Al (-1.75, 1.75, 3.57); Cl (-1.12, 0.20, 2.03); H (-0.51, -2.71, 1.61); Al (0.06, -1.67, 2.63); Cl (2.15, -1.17, 1.93); H (1.55, 1.02, 4.35); Al (2.09, 2.40, 3.27); Cl (-0.10, 3.27, 3.40); H (-3.64, 0.27, 5.88); Al (-1.88, 0.77, 5.92); Cl (-1.36, -1.32, 6.55); H (0.33, -3.68, 5.74); Al (0.23, -2.23, 5.13); Cl (2.09, -1.26, 6.15); H (3.41, 1.52, 6.41); Al (2.04, 0.96, 5.91); Cl (0.29, 1.64, 7.01); H (-2.47, 1.63, 7.27); Al (-4.12, 1.06, 7.29); Cl (-4.21, -0.31, 8.88)

Heated to 2200 K, 1.5 ps at each temperature: Al3H2Cl, 2 AlH2Cl, 2 AlHCl2 and AlCl